Reaction enthalpies from bond strengths, computed (gas phase, 298.15 K, bond dissociation enthalpies in kJ/mol, ±2 kJ/mol):

O=[N+]([O-])c1ccc(C2CO2)cc1 ((4-nitrophenyl)oxirane) + N (ammonia) → NC1CO1 (aminooxirane) + O=[N+]([O-])c1ccccc1 (nitrobenzene)
Broken: C-C in O=[N+]([O-])c1ccc(C2CO2)cc1 ((4-nitrophenyl)oxirane) 462, N-H in N (ammonia) 449
Formed: C-N in NC1CO1 (aminooxirane) 408, C-H in O=[N+]([O-])c1ccccc1 (nitrobenzene) 474
ΔH = 911 - 882 = 29 kJ/mol

CC(=O)NC=CCC(F)(F)F + ClCl (chlorine) → CC(=O)NC=CC(Cl)C(F)(F)F + Cl (hydrogen chloride)
Broken: C-H in CC(=O)NC=CCC(F)(F)F 365, Cl-Cl in ClCl (chlorine) 242
Formed: C-Cl in CC(=O)NC=CC(Cl)C(F)(F)F 281, H-Cl in Cl (hydrogen chloride) 431
ΔH = 607 - 712 = -105 kJ/mol